Gate cut from copper, Cu50, computed:

Root-mean-square spreads of the atoms along three axes (Å): as cut 6.3 × 3.0 × 0.9, relaxed 3.3 × 2.3 × 1.5

Energy released: 22.0 eV, error not measured